## Isomers (calculated, gas phase, 298.15 K)

### C7H11NO2 (±0.009 eV)

| isomer | relative enthalpy (eV) |
| --- | --- |
| N#C[C@@H](CCCO)[C@@H]1CO1 | 0.048 |
| N#C[C@@H](CCCO)[C@H]1CO1 | 0.000 |

### C10H8F2N4OS (±0.03 eV)

| isomer | relative enthalpy (eV) |
| --- | --- |
| COc1cc(Sc2cncc(C(F)F)n2)cnn1 | 1.176 |
| N#Cc1c(O)sc2cc(N)cc(NNC(F)F)c12 | 0.000 |

### C19H24ClN3O (±0.015 eV)

| isomer | relative enthalpy (eV) |
| --- | --- |
| C[C@@H]1C[C@@H](NC(=O)Nc2ccccc2)CN1C#C[C@@H]1CCC[C@@H]1Cl | 0.081 |
| C[C@@H]1C[C@@H](NC(=O)Nc2ccccc2)CN1C#C[C@@H]1CCC[C@H]1Cl | 0.042 |
| C[C@@H]1C[C@@H](NC(=O)Nc2ccccc2)CN1C#C[C@H]1CCC[C@@H]1Cl | 0.038 |
| C[C@@H]1C[C@@H](NC(=O)Nc2ccccc2)CN1C#C[C@H]1CCC[C@H]1Cl | 0.000 |

### C7H9NO2Si (±0.02 eV)

| isomer | relative enthalpy (eV) |
| --- | --- |
| O=[N+]([O-])[C@@H]([SiH3])c1ccccc1 | 4.054 |
| O=[N+]([O-])c1cccc(C[SiH3])c1 | 3.899 |
| O=[N+]([O-])c1ccc(C[SiH3])cc1 | 3.884 |
| C[SiH2]c1ccc([N+](=O)[O-])cc1 | 3.599 |
| O=[N+]([O-])[SiH2]Cc1ccccc1 | 3.254 |
| N#C[C@@](O)([SiH3])Cc1ccco1 | 2.632 |
| O=C1N[C@@H](c2ccco2)[C@H]1[SiH3] | 2.345 |
| C#CC[C@@H]1C(=O)NC(=O)[C@H]1[SiH3] | 2.072 |
| O=C[SiH2]OCc1ccncc1 | 1.318 |
| N#CCCO[SiH2]c1ccco1 | 1.229 |
| O=C(O)Cc1ncccc1[SiH3] | 0.863 |
| O=C(O)N([SiH3])c1ccccc1 | 0.000 |

### C6H11NO3 (±0.02 eV)

| isomer | relative enthalpy (eV) |
| --- | --- |
| CC(C)/C=C/[C@@H](O)[N+](=O)[O-] | 3.301 |
| COC/C=C/C(=O)OCN | 1.096 |
| CO/C=C/C(=O)OCCN | 1.022 |
| COC/C(O)=C/NC(C)=O | 0.731 |
| NC(=O)C/C(O)=C/CCO | 0.119 |
| NC/C=C(\O)CCC(=O)O | 0.000 |

### C16H20N2O4S (±0.014 eV)

| isomer | relative enthalpy (eV) |
| --- | --- |
| CC(=O)NCC[C@@H]1CC[C@H](C(=O)Nc2ccccc2C(=O)O)S1 | 0.153 |
| CC(=O)NCC[C@@H]1CC[C@@H](C(=O)Nc2ccccc2C(=O)O)S1 | 0.000 |

### C7H12OSSi (±0.009 eV)

| isomer | relative enthalpy (eV) |
| --- | --- |
| C=C[C@@H](S/C=C\[SiH3])C(C)=O | 0.060 |
| C=C[C@@H](S/C=C/[SiH3])C(C)=O | 0.000 |

### C13H16O (±0.01 eV)

| isomer | relative enthalpy (eV) |
| --- | --- |
| CO/C=C\c1cccc(C2CCC2)c1 | 0.028 |
| CO/C=C/c1cccc(C2CCC2)c1 | 0.000 |